## Computed bonds broken and formed (isolated molecules, 298.15 K, bond dissociation enthalpies in kJ/mol, ±2 kJ/mol)

COc1ncncn1 + N (ammonia) → CON + c1ncncn1; broken O-C in COc1ncncn1 457, N-H in N (ammonia) 449; formed O-N in CON 231, C-H in c1ncncn1 453; ΔH 906 - 684 = 222 kJ/mol